**Conformers (calculated, gas phase, atoms numbered as in the SMILES, hydrogens last, ±0.4 kJ/mol)**

CC(C)COC(=O)NCCO

{"conformer": "1", "shape": "C1-C2-C4-O5 -59°; C2-C4-O5-C6 -84°; C4-O5-C6-O7 1°; O5-C6-N8-C9 -171°; C6-N8-C9-C10 -68°; hydrogen bond O11-H···O7 1.88 Å", "delta_e_kj_per_mol": 0.0}
{"conformer": "2", "shape": "C1-C2-C4-O5 179°; C2-C4-O5-C6 -82°; C4-O5-C6-O7 -4°; O5-C6-N8-C9 172°; C6-N8-C9-C10 83°", "delta_e_kj_per_mol": 3.9}
{"conformer": "3", "shape": "C1-C2-C4-O5 -61°; C2-C4-O5-C6 -83°; C4-O5-C6-O7 -2°; O5-C6-N8-C9 -175°; C6-N8-C9-C10 -139°", "delta_e_kj_per_mol": 4.7}
{"conformer": "4", "shape": "C1-C2-C4-O5 64°; C2-C4-O5-C6 178°; C4-O5-C6-O7 2°; O5-C6-N8-C9 -172°; C6-N8-C9-C10 -84°", "delta_e_kj_per_mol": 6.5}
{"conformer": "5", "shape": "C1-C2-C4-O5 179°; C2-C4-O5-C6 -82°; C4-O5-C6-O7 -2°; O5-C6-N8-C9 167°; C6-N8-C9-C10 -84°", "delta_e_kj_per_mol": 6.7}

CC(C)COC(=O)NCS

{"conformer": "1", "shape": "C1-C2-C4-O5 -180°; C2-C4-O5-C6 82°; C4-O5-C6-O7 2°; O5-C6-N8-C9 167°; C6-N8-C9-S10 -72°", "delta_e_kj_per_mol": 0.0}
{"conformer": "2", "shape": "C1-C2-C4-O5 59°; C2-C4-O5-C6 83°; C4-O5-C6-O7 2°; O5-C6-N8-C9 -167°; C6-N8-C9-S10 73°", "delta_e_kj_per_mol": 0.0}
{"conformer": "3", "shape": "C1-C2-C4-O5 -176°; C2-C4-O5-C6 -106°; C4-O5-C6-O7 -2°; O5-C6-N8-C9 167°; C6-N8-C9-S10 -72°", "delta_e_kj_per_mol": 1.6}
{"conformer": "4", "shape": "C1-C2-C4-O5 -63°; C2-C4-O5-C6 -174°; C4-O5-C6-O7 1°; O5-C6-N8-C9 -167°; C6-N8-C9-S10 73°", "delta_e_kj_per_mol": 2.5}
{"conformer": "5", "shape": "C1-C2-C4-O5 -64°; C2-C4-O5-C6 -180°; C4-O5-C6-O7 1°; O5-C6-N8-C9 -16°; C6-N8-C9-S10 -74°", "delta_e_kj_per_mol": 8.5}

CCCNC(=O)OCC(=O)O

{"conformer": "1", "shape": "C1-C2-C3-N4 -62°; C2-C3-N4-C5 97°; C3-N4-C5-O6 9°; N4-C5-O7-C8 172°; C5-O7-C8-C9 -74°", "delta_e_kj_per_mol": 0.0}
{"conformer": "2", "shape": "C1-C2-C3-N4 178°; C2-C3-N4-C5 -81°; C3-N4-C5-O6 -11°; N4-C5-O7-C8 -174°; C5-O7-C8-C9 74°", "delta_e_kj_per_mol": 1.5}
{"conformer": "3", "shape": "C1-C2-C3-N4 179°; C2-C3-N4-C5 161°; C3-N4-C5-O6 -10°; N4-C5-O7-C8 -174°; C5-O7-C8-C9 73°", "delta_e_kj_per_mol": 5.0}
{"conformer": "4", "shape": "C1-C2-C3-N4 63°; C2-C3-N4-C5 78°; C3-N4-C5-O6 9°; N4-C5-O7-C8 178°; C5-O7-C8-C9 -71°", "delta_e_kj_per_mol": 5.5}
{"conformer": "5", "shape": "C1-C2-C3-N4 -178°; C2-C3-N4-C5 81°; C3-N4-C5-O6 9°; N4-C5-O7-C8 179°; C5-O7-C8-C9 -70°", "delta_e_kj_per_mol": 5.5}

CCCNC(=O)OCC(C)(C)C

{"conformer": "1", "shape": "C1-C2-C3-N4 63°; C2-C3-N4-C5 -101°; C3-N4-C5-O6 -1°; N4-C5-O7-C8 -177°; C5-O7-C8-C9 105°", "delta_e_kj_per_mol": 0.0}
{"conformer": "2", "shape": "C1-C2-C3-N4 63°; C2-C3-N4-C5 -102°; C3-N4-C5-O6 -5°; N4-C5-O7-C8 -179°; C5-O7-C8-C9 104°", "delta_e_kj_per_mol": 0.1}
{"conformer": "3", "shape": "C1-C2-C3-N4 179°; C2-C3-N4-C5 -78°; C3-N4-C5-O6 -10°; N4-C5-O7-C8 177°; C5-O7-C8-C9 -103°", "delta_e_kj_per_mol": 0.2}
{"conformer": "4", "shape": "C1-C2-C3-N4 62°; C2-C3-N4-C5 81°; C3-N4-C5-O6 7°; N4-C5-O7-C8 -178°; C5-O7-C8-C9 180°", "delta_e_kj_per_mol": 0.9}
{"conformer": "5", "shape": "C1-C2-C3-N4 179°; C2-C3-N4-C5 163°; C3-N4-C5-O6 -10°; N4-C5-O7-C8 179°; C5-O7-C8-C9 179°", "delta_e_kj_per_mol": 3.7}

CCCNC(=O)OCC(C)=O

{"conformer": "1", "shape": "C1-C2-C3-N4 63°; C2-C3-N4-C5 -97°; C3-N4-C5-O6 -11°; N4-C5-O7-C8 -172°; C5-O7-C8-C9 70°", "delta_e_kj_per_mol": 0.0}
{"conformer": "2", "shape": "C1-C2-C3-N4 -62°; C2-C3-N4-C5 -80°; C3-N4-C5-O6 -9°; N4-C5-O7-C8 179°; C5-O7-C8-C9 -85°", "delta_e_kj_per_mol": 2.8}
{"conformer": "3", "shape": "C1-C2-C3-N4 178°; C2-C3-N4-C5 -82°; C3-N4-C5-O6 0°; N4-C5-O7-C8 173°; C5-O7-C8-C9 -71°", "delta_e_kj_per_mol": 3.6}
{"conformer": "4", "shape": "C1-C2-C3-N4 179°; C2-C3-N4-C5 160°; C3-N4-C5-O6 -11°; N4-C5-O7-C8 -172°; C5-O7-C8-C9 71°", "delta_e_kj_per_mol": 5.2}
{"conformer": "5", "shape": "C1-C2-C3-N4 -178°; C2-C3-N4-C5 73°; C3-N4-C5-O6 -164°; N4-C5-O7-C8 -173°; C5-O7-C8-C9 72°", "delta_e_kj_per_mol": 5.6}

CCCNC(=O)OCC(F)(F)F

{"conformer": "1", "shape": "C1-C2-C3-N4 62°; C2-C3-N4-C5 -100°; C3-N4-C5-O6 -7°; N4-C5-O7-C8 -175°; C5-O7-C8-C9 102°", "delta_e_kj_per_mol": 0.0}
{"conformer": "2", "shape": "C1-C2-C3-N4 -179°; C2-C3-N4-C5 81°; C3-N4-C5-O6 5°; N4-C5-O7-C8 -174°; C5-O7-C8-C9 103°", "delta_e_kj_per_mol": 0.9}
{"conformer": "3", "shape": "C1-C2-C3-N4 180°; C2-C3-N4-C5 -81°; C3-N4-C5-O6 -7°; N4-C5-O7-C8 179°; C5-O7-C8-C9 180°", "delta_e_kj_per_mol": 1.2}
{"conformer": "4", "shape": "C1-C2-C3-N4 -63°; C2-C3-N4-C5 -82°; C3-N4-C5-O6 -5°; N4-C5-O7-C8 179°; C5-O7-C8-C9 180°", "delta_e_kj_per_mol": 1.5}
{"conformer": "5", "shape": "C1-C2-C3-N4 -179°; C2-C3-N4-C5 -162°; C3-N4-C5-O6 8°; N4-C5-O7-C8 -179°; C5-O7-C8-C9 -178°", "delta_e_kj_per_mol": 4.1}